Bonds broken and formed, computed (isolated molecules, 298.15 K, bond dissociation enthalpies in kJ/mol, ±2 kJ/mol)

CC(=O)C(O)CCO + S → OCCS + CC(=O)CO
Broken: C-C in CC(=O)C(O)CCO 309, S-H in S 380
Formed: C-S in OCCS 320, C-H in CC(=O)CO 338
ΔH = 689 - 658 = 31 kJ/mol

CC(C)(C)NC(=O)O + F → O=C(O)NF + CC(C)C
Broken: N-C in CC(C)(C)NC(=O)O 402, F-H in F 570
Formed: N-F in O=C(O)NF 293, C-H in CC(C)C 405
ΔH = 972 - 698 = 274 kJ/mol